**Calculated conformers (isolated molecules, atoms numbered as in the SMILES, hydrogens last, from a machine-learned potential, ±0.004 eV)**

**CN(C)C/N=C\CC=O**

conformer	shape	relative energy (eV)
1	C1-N2-C4-N5 -162°; N2-C4-N5-C6 61°; N5-C6-C7-C8 -75°; C6-C7-C8-O9 160°	0.000
2	C1-N2-C4-N5 63°; N2-C4-N5-C6 -179°; N5-C6-C7-C8 -179°; C6-C7-C8-O9 1°	0.020
3	C1-N2-C4-N5 -173°; N2-C4-N5-C6 68°; N5-C6-C7-C8 -101°; C6-C7-C8-O9 -106°	0.028
4	C1-N2-C4-N5 64°; N2-C4-N5-C6 -174°; N5-C6-C7-C8 90°; C6-C7-C8-O9 -114°	0.043
5	C1-N2-C4-N5 -63°; N2-C4-N5-C6 -179°; N5-C6-C7-C8 -97°; C6-C7-C8-O9 -113°	0.047

**CN(C)C/N=C/CCc1ccccc1**

conformer	shape	relative energy (eV)
1	C1-N2-C4-N5 -65°; N2-C4-N5-C6 -124°; N5-C6-C7-C8 -12°; C6-C7-C8-C9 -68°; C7-C8-C9-C10 -62°	0.000
2	C1-N2-C4-N5 63°; N2-C4-N5-C6 122°; N5-C6-C7-C8 124°; C6-C7-C8-C9 -57°; C7-C8-C9-C10 117°	0.005
3	C1-N2-C4-N5 63°; N2-C4-N5-C6 124°; N5-C6-C7-C8 0°; C6-C7-C8-C9 178°; C7-C8-C9-C10 85°	0.031
4	C1-N2-C4-N5 64°; N2-C4-N5-C6 121°; N5-C6-C7-C8 107°; C6-C7-C8-C9 59°; C7-C8-C9-C10 -103°	0.035
5	C1-N2-C4-N5 63°; N2-C4-N5-C6 -120°; N5-C6-C7-C8 -105°; C6-C7-C8-C9 -58°; C7-C8-C9-C10 -75°	0.036

**CN(C)C/N=C\CCc1ccccc1**

conformer	shape	relative energy (eV)
1	C1-N2-C4-N5 62°; N2-C4-N5-C6 175°; N5-C6-C7-C8 -107°; C6-C7-C8-C9 68°; C7-C8-C9-C10 84°	0.000
2	C1-N2-C4-N5 62°; N2-C4-N5-C6 179°; N5-C6-C7-C8 -180°; C6-C7-C8-C9 -180°; C7-C8-C9-C10 88°	0.066
3	C1-N2-C4-N5 -63°; N2-C4-N5-C6 173°; N5-C6-C7-C8 -101°; C6-C7-C8-C9 -179°; C7-C8-C9-C10 -87°	0.073
4	C1-N2-C4-N5 62°; N2-C4-N5-C6 176°; N5-C6-C7-C8 -96°; C6-C7-C8-C9 -62°; C7-C8-C9-C10 -82°	0.081
5	C1-N2-C4-N5 -63°; N2-C4-N5-C6 -69°; N5-C6-C7-C8 105°; C6-C7-C8-C9 58°; C7-C8-C9-C10 -98°	0.109

**CN(C)C/N=C/CO**

conformer	shape	relative energy (eV)
1	C1-N2-C4-N5 64°; N2-C4-N5-C6 125°; N5-C6-C7-O8 1°; C6-C7-O8-H20 -2°; hydrogen bond O8-H···N5 2.03 Å	0.000
2	C1-N2-C4-N5 63°; N2-C4-N5-C6 180°; N5-C6-C7-O8 0°; C6-C7-O8-H20 0°; hydrogen bond O8-H···N5 2.03 Å	0.049
3	C1-N2-C4-N5 -173°; N2-C4-N5-C6 123°; N5-C6-C7-O8 0°; C6-C7-O8-H20 0°; hydrogen bond O8-H···N5 2.04 Å	0.062
4	C1-N2-C4-N5 -173°; N2-C4-N5-C6 69°; N5-C6-C7-O8 0°; C6-C7-O8-H20 -1°; hydrogen bond O8-H···N5 2.03 Å	0.096
5	C1-N2-C4-N5 64°; N2-C4-N5-C6 126°; N5-C6-C7-O8 -122°; C6-C7-O8-H20 67°	0.151

**CN(C)C/N=C\CO**

conformer	shape	relative energy (eV)
1	C1-N2-C4-N5 176°; N2-C4-N5-C6 -75°; N5-C6-C7-O8 72°; C6-C7-O8-H20 -52°; hydrogen bond O8-H···N2 1.87 Å	0.000
2	C1-N2-C4-N5 -63°; N2-C4-N5-C6 180°; N5-C6-C7-O8 -180°; C6-C7-O8-H20 -180°	0.098
3	C1-N2-C4-N5 63°; N2-C4-N5-C6 -178°; N5-C6-C7-O8 -177°; C6-C7-O8-H20 68°	0.109
4	C1-N2-C4-N5 -62°; N2-C4-N5-C6 155°; N5-C6-C7-O8 53°; C6-C7-O8-H20 61°	0.168

**CN(C)C/N=C/C[N+](=O)[O-]**

conformer	shape	relative energy (eV)
1	C1-N2-C4-N5 64°; N2-C4-N5-C6 128°; N5-C6-C7-N8 130°; C6-C7-N8-O9 -123°	0.000
2	C1-N2-C4-N5 63°; N2-C4-N5-C6 -126°; N5-C6-C7-N8 -128°; C6-C7-N8-O9 -56°	0.000
3	C1-N2-C4-N5 -63°; N2-C4-N5-C6 132°; N5-C6-C7-N8 -124°; C6-C7-N8-O9 131°	0.013